## Enthalpies of isomers (computed, gas phase, 298.15 K)

### C9H9FN2O2 (±0.01 eV)

{"isomer": "NC(=O)/C(Cc1ccc(F)cc1)=N/O", "enthalpy_above_the_lowest_of_these_ev": 0.000}
{"isomer": "NC(=O)/C(Cc1ccc(F)cc1)=N\\O", "enthalpy_above_the_lowest_of_these_ev": 0.150}

### C8H19NO3SSi (±0.01 eV)

{"isomer": "CCNCO[C@H](S)[Si](C)(C)[C@]1(O)CO1", "enthalpy_above_the_lowest_of_these_ev": 0.000}
{"isomer": "CCNCO[C@H](S)[Si](C)(C)[C@@]1(O)CO1", "enthalpy_above_the_lowest_of_these_ev": 0.049}

### C15H19FN2OS (±0.013 eV)

{"isomer": "Fc1cc(O[C@H]2CN[C@@H]3CCCC[C@H]32)ncc1/C=C/S", "enthalpy_above_the_lowest_of_these_ev": 0.000}
{"isomer": "Fc1cc(O[C@H]2CN[C@H]3CCCC[C@@H]32)ncc1/C=C\\S", "enthalpy_above_the_lowest_of_these_ev": 0.031}
{"isomer": "Fc1cc(O[C@H]2CN[C@@H]3CCCC[C@H]32)ncc1/C=C\\S", "enthalpy_above_the_lowest_of_these_ev": 0.031}
{"isomer": "Fc1cc(O[C@H]2CN[C@@H]3CCCC[C@@H]32)ncc1/C=C/S", "enthalpy_above_the_lowest_of_these_ev": 0.090}

### C14H12O3S (±0.012 eV)

{"isomer": "O=C1OC[C@H](Oc2ccccc2)[C@H]1c1cccs1", "enthalpy_above_the_lowest_of_these_ev": 0.000}
{"isomer": "O=C1OC[C@H](Oc2ccccc2)[C@@H]1c1cccs1", "enthalpy_above_the_lowest_of_these_ev": 0.048}

### C10H13N7O4S (±0.014 eV)

{"isomer": "N[C@H](Cc1nn[nH]n1)[C@H](/C=N/O)[C@@H](S)OC(=O)c1cnoc1", "enthalpy_above_the_lowest_of_these_ev": 0.000}
{"isomer": "N[C@H](Cc1nn[nH]n1)[C@H](/C=N\\O)[C@@H](S)OC(=O)c1cnoc1", "enthalpy_above_the_lowest_of_these_ev": 0.026}
{"isomer": "N[C@H](Cc1nn[nH]n1)[C@@H](/C=N/O)[C@H](S)OC(=O)c1cnoc1", "enthalpy_above_the_lowest_of_these_ev": 0.067}
{"isomer": "N[C@H](Cc1nn[nH]n1)[C@H](/C=N\\O)[C@H](S)OC(=O)c1cnoc1", "enthalpy_above_the_lowest_of_these_ev": 0.098}

### C7H11NO2 (±0.009 eV)

{"isomer": "C=C/C=C(\\CCO)C(N)=O", "enthalpy_above_the_lowest_of_these_ev": 0.000}
{"isomer": "C=C/C=C(/CCO)C(N)=O", "enthalpy_above_the_lowest_of_these_ev": 0.048}

### C7H9NO3 (±0.009 eV)

{"isomer": "C#CCC/C(=N/O)OC(C)=O", "enthalpy_above_the_lowest_of_these_ev": 0.000}
{"isomer": "C#CCC/C(=N\\O)OC(C)=O", "enthalpy_above_the_lowest_of_these_ev": 0.050}

### C18H32O (±0.04 eV)

{"isomer": "OC[C@H]1CCC[C@H](C[C@@H]2CC[C@H]3CCCC[C@@H]3C2)C1", "enthalpy_above_the_lowest_of_these_ev": 0.000}
{"isomer": "C1CCCC(OC[C@H]2CCC[C@@H]3CCCC[C@H]32)CC1", "enthalpy_above_the_lowest_of_these_ev": 0.632}
{"isomer": "C1CCCC(O[C@H]2CCC[C@@H]3CCCC[C@H]3C2)CC1", "enthalpy_above_the_lowest_of_these_ev": 0.775}
{"isomer": "CC[C@]1(OC)CCCC[C@H]2CCC[C@@H]3CCCC[C@]231", "enthalpy_above_the_lowest_of_these_ev": 1.361}
{"isomer": "OCC[C@H]1CCCC[C@]2(CC3CCCCCC3)C[C@H]12", "enthalpy_above_the_lowest_of_these_ev": 1.532}